## Computed conformers of C#CC/C=C/C=N/C(F)F (isolated molecules, atoms numbered as in the SMILES, hydrogens last, ±0.4 kJ/mol)

| conformer | shape | relative energy (kJ/mol) |
| --- | --- | --- |
| 1 | C2-C3-C4-C5 0°; C4-C5-C6-N7 -180°; C6-N7-C8-F9 9° | 0.0 |
| 2 | C2-C3-C4-C5 125°; C4-C5-C6-N7 -180°; C6-N7-C8-F9 -128° | 2.6 |
| 3 | C2-C3-C4-C5 0°; C4-C5-C6-N7 -4°; C6-N7-C8-F9 -129° | 8.9 |
| 4 | C2-C3-C4-C5 0°; C4-C5-C6-N7 0°; C6-N7-C8-F9 -59° | 16.9 |

17
C#CC/C=C/C=N/C(F)F conformer 1, 0.0 kJ/mol
C 3.0915 1.8190 1.0604
C 1.9841 1.6949 1.5172
C 0.6349 1.5324 2.0496
C -0.2587 0.6607 1.2158
C 0.0895 0.0530 0.0772
C -0.8632 -0.7643 -0.6542
N -0.5250 -1.3423 -1.7404
C -1.4924 -2.1293 -2.4146
F -2.7568 -2.0291 -1.9094
F -1.5656 -1.7144 -3.6965
H 4.0675 1.9344 0.6595
H 0.1685 2.5146 2.1570
H 0.6911 1.1191 3.0595
H -1.2675 0.5347 1.5947
H 1.0840 0.1537 -0.3364
H -1.8673 -0.8561 -0.2391
H -1.2144 -3.1811 -2.4005

17
C#CC/C=C/C=N/C(F)F conformer 2, 2.6 kJ/mol
C -1.1377 -3.5930 2.0338
C -1.4606 -2.7248 1.2639
C -1.8278 -1.6450 0.3468
C -0.8765 -0.4894 0.4445
C -0.2133 0.0247 -0.5961
C 0.6848 1.1547 -0.4326
N 1.3055 1.6415 -1.4352
C 2.1756 2.7404 -1.2192
F 1.8432 3.7260 -2.0785
F 2.1006 3.2830 0.0302
H -0.8582 -4.3639 2.7077
H -2.8366 -1.3065 0.5942
H -1.8554 -2.0199 -0.6760
H -0.7343 -0.0626 1.4315
H -0.3198 -0.3787 -1.5950
H 0.7997 1.5590 0.5731
H 3.2108 2.4545 -1.3933

17
C#CC/C=C/C=N/C(F)F conformer 3, 8.9 kJ/mol
C -2.0596 -1.2677 -3.0737
C -1.1901 -1.6185 -2.3173
C -0.1349 -2.0278 -1.3955
C 0.2239 -1.0036 -0.3597
C -0.3373 0.2025 -0.2415
C 0.0622 1.1635 0.7899
N 0.9250 0.8737 1.6831
C 1.2567 1.8564 2.6472
F 2.6008 1.9738 2.6964
F 0.7752 3.1027 2.3733
H -2.8241 -0.9680 -3.7465
H 0.7623 -2.2810 -1.9654
H -0.4337 -2.9496 -0.8904
H 1.0056 -1.2832 0.3366
H -1.1144 0.5112 -0.9281
H -0.4112 2.1434 0.7587
H 0.8937 1.5722 3.6328

17
C#CC/C=C/C=N/C(F)F conformer 4, 16.9 kJ/mol
C -3.8867 0.1162 0.1853
C -2.9982 -0.4522 -0.3964
C -1.9110 -1.1333 -1.0929
C -0.5353 -0.6977 -0.6846
C -0.2621 0.2350 0.2321
C 1.1057 0.6140 0.5855
N 2.1263 0.0705 0.0395
C 3.3857 0.5591 0.5023
F 3.5031 1.8962 0.2879
F 3.5232 0.3720 1.8417
H -4.6782 0.6100 0.6918
H -2.0223 -0.9839 -2.1696
H -2.0000 -2.2107 -0.9336
H 0.2896 -1.1910 -1.1844
H -1.0654 0.7444 0.7474
H 1.2149 1.3897 1.3445
H 4.2107 0.0618 0.0037